Enthalpies of isomers (computed, gas phase, 298.15 K):

**C5H11ClO4S (±2 kJ/mol)**

isomer: ΔH relative to the lowest isomer listed (kJ/mol)
CS(=O)(=O)C[C@@H](O)[C@H](O)CCl: 0.0
COC(Cl)(CS(C)(=O)=O)OC: 71.4
CS(=O)(=O)COCOCCCl: 94.3
COC(CCl)(OC)S(C)(=O)=O: 108.9

**C16H15N4OP (±4 kJ/mol)**

CP(C)c1ccc2cccc(NC(=O)c3ccncn3)c2n1: 0.0
CP(C)N(C(=O)c1cnnc2ccncc12)c1ccccc1: 149.5

**C4H8N2O2 (±0.8 kJ/mol)**

COC(=O)C/N=C\N: 0.0
COC(=O)C/N=C/N: 1.2

**C6H6N2O (±0.8 kJ/mol)**

C#C/C(CCC#N)=N\O: 0.0
C#C/C(CCC#N)=N/O: 2.6

**C7H7NO4 (±0.9 kJ/mol)**

CC#C[C@@H]1C(=O)OC[C@H]1[N+](=O)[O-]: 0.0
CC#C[C@@H]1C(=O)OC[C@@H]1[N+](=O)[O-]: 3.3

**C5H9NO2 (±1.5 kJ/mol)**

CC(=O)O[C@@H]1CCN1: 0.0
COC(=O)C1(N)CC1: 7.2

**C15H26F3N3O2 (±1.4 kJ/mol)**

CC(=O)N[C@@]1(C(C)(C)[C@@H](N)C(F)(F)F)CCC[C@H](C(N)=O)[C@@H]1C: 0.0
CC(=O)N[C@@]1(C(C)(C)[C@@H](N)C(F)(F)F)CCC[C@H](C(N)=O)[C@H]1C: 9.2
CC(=O)N[C@@]1(C(C)(C)[C@@H](N)C(F)(F)F)CCC[C@@H](C(N)=O)[C@H]1C: 16.2

**C14H27NO3P2S2Si (±1.4 kJ/mol)**

CP(C)c1c(O)c(S)c(O)n1[P@@](C)CS[C@H]1C[C@H]1O[Si](C)(C)C: 0.0
CP(C)c1c(O)c(S)c(O)n1[P@@](C)CS[C@@H]1C[C@H]1O[Si](C)(C)C: 9.5
CP(C)c1c(O)c(S)c(O)n1[P@@](C)CS[C@H]1C[C@@H]1O[Si](C)(C)C: 12.9
CP(C)c1c(O)c(S)c(O)n1[P@@](C)CS[C@@H]1C[C@@H]1O[Si](C)(C)C: 17.1